Enthalpies of homolysis (calculated, gas phase, 298.15 K, some bonds left out, ±2 kJ/mol)

CCC(N)C(=O)OCS(C)(=O)=O:

| bond | radicals formed | enthalpy of homolysis (kJ/mol) |
| --- | --- | --- |
| C-C | [CH3] + [CH2]C(N)C(=O)OCS(C)(=O)=O | 379 |
| C-C | [CH2]C + CS(=O)(=O)COC(=O)[CH]N | 290 |
| C-N | CC[CH]C(=O)OCS(C)(=O)=O + [NH2] | 337 |
| C-C | CC[CH]N + CS(=O)(=O)CO[C]=O | 372 |
| C-O | CCC(N)[C]=O + CS(=O)(=O)C[O] | 417 |
| C-S | [CH2]OC(=O)C(N)CC + C[S](=O)=O | 282 |
| C-S | CCC(N)C(=O)OC[S](=O)=O + [CH3] | 300 |
| C-H | [CH2]CC(N)C(=O)OCS(C)(=O)=O + [H] | 424 |
| C-H | C[CH]C(N)C(=O)OCS(C)(=O)=O + [H] | 418 |
| C-H | CC[C](N)C(=O)OCS(C)(=O)=O + [H] | 327 |
| N-H | CCC([NH])C(=O)OCS(C)(=O)=O + [H] | 424 |
| C-H | CCC(N)C(=O)O[CH]S(C)(=O)=O + [H] | 417 |
| C-H | [CH2]S(=O)(=O)COC(=O)C(N)CC + [H] | 440 |

C=CCCC(C=C)C=C:

| bond | radicals formed | enthalpy of homolysis (kJ/mol) |
| --- | --- | --- |
| C-C | [CH]=C + [CH2]CC(C=C)C=C | 421 |
| C-C | [CH2]C=C + [CH2]C(C=C)C=C | 317 |
| C-C | [CH2]CC=C + C=C[CH]C=C | 271 |
| C-C | C=C[CH]CCC=C + [CH]=C | 359 |
| C-H | [CH]=CCCC(C=C)C=C + [H] | 466 |
| C-H | C=[C]CCC(C=C)C=C + [H] | 450 |
| C-H | C=C[CH]CC(C=C)C=C + [H] | 358 |
| C-H | C=CC[CH]C(C=C)C=C + [H] | 418 |
| C-H | C=CCC[C](C=C)C=C + [H] | 321 |
| C-H | C=[C]C(C=C)CCC=C + [H] | 453 |
| C-H | [CH]=CC(C=C)CCC=C + [H] | 466 |

CC(=O)C(C)CC(=O)O:

| bond | radicals formed | enthalpy of homolysis (kJ/mol) |
| --- | --- | --- |
| C-C | [CH3] + CC([C]=O)CC(=O)O | 360 |
| C-C | C[C]=O + C[CH]CC(=O)O | 349 |
| C-C | CC(=O)[CH]CC(=O)O + [CH3] | 346 |
| C-C | C[CH]C(C)=O + [CH2]C(=O)O | 326 |
| C-C | [CH2]C(C)C(C)=O + O=[C]O | 399 |
| C-O | CC(=O)C(C)C[C]=O + [OH] | 461 |
| C-H | [CH2]C(=O)C(C)CC(=O)O + [H] | 405 |
| C-H | C[C](CC(=O)O)C(C)=O + [H] | 379 |
| C-H | [CH2]C(CC(=O)O)C(C)=O + [H] | 424 |
| C-H | CC(=O)C(C)[CH]C(=O)O + [H] | 398 |
| O-H | CC(=O)C(C)CC([O])=O + [H] | 463 |

C#CCNc1cccc([N+](=O)[O-])c1:

| bond | radicals formed | enthalpy of homolysis (kJ/mol) |
| --- | --- | --- |
| C-C | [C]#C + [CH2]Nc1cccc([N+](=O)[O-])c1 | 479 |
| C-N | C#C[CH2] + [NH]c1cccc([N+](=O)[O-])c1 | 261 |
| C-N | C#CC[NH] + O=[N+]([O-])c1c[c]ccc1 | 428 |
| C-H | [C]#CCNc1cccc([N+](=O)[O-])c1 + [H] | 557 |
| C-H | C#C[CH]Nc1cccc([N+](=O)[O-])c1 + [H] | 338 |
| N-H | C#CC[N]c1cccc([N+](=O)[O-])c1 + [H] | 381 |
| C-H | C#CCNc1[c]ccc([N+](=O)[O-])c1 + [H] | 474 |
| C-H | C#CCNc1c[c]cc([N+](=O)[O-])c1 + [H] | 474 |
| C-H | C#CCNc1cc[c]c([N+](=O)[O-])c1 + [H] | 487 |
| C-H | C#CCNc1[c]c([N+](=O)[O-])ccc1 + [H] | 483 |
| C-N | C#CCNc1c[c]ccc1 + O=[N+][O-] | 310 |

CC(C)CC(=O)CO:

| bond | radicals formed | enthalpy of homolysis (kJ/mol) |
| --- | --- | --- |
| C-C | [CH3] + C[CH]CC(=O)CO | 370 |
| C-C | C[CH]C + [CH2]C(=O)CO | 346 |
| C-C | [CH2]C(C)C + O=[C]CO | 365 |
| C-C | CC(C)C[C]=O + [CH2]O | 345 |
| C-O | [CH2]C(=O)CC(C)C + [OH] | 378 |
| C-H | [CH2]C(C)CC(=O)CO + [H] | 426 |
| C-H | C[C](C)CC(=O)CO + [H] | 405 |
| C-H | CC(C)[CH]C(=O)CO + [H] | 385 |
| C-H | CC(C)CC(=O)[CH]O + [H] | 338 |
| O-H | CC(C)CC(=O)C[O] + [H] | 451 |

CNC(=O)NCC(F)(F)F:

| bond | radicals formed | enthalpy of homolysis (kJ/mol) |
| --- | --- | --- |
| C-N | [CH3] + [NH]C(=O)NCC(F)(F)F | 378 |
| C-N | C[NH] + O=[C]NCC(F)(F)F | 398 |
| C-N | CN[C]=O + [NH]CC(F)(F)F | 396 |
| C-N | CNC([NH])=O + [CH2]C(F)(F)F | 383 |
| C-C | [CH2]NC(=O)NC + F[C](F)F | 390 |
| C-F | CNC(=O)NC[C](F)F + [F] | 536 |
| C-H | [CH2]NC(=O)NCC(F)(F)F + [H] | 394 |
| N-H | C[N]C(=O)NCC(F)(F)F + [H] | 427 |
| N-H | CNC(=O)[N]CC(F)(F)F + [H] | 427 |
| C-H | CNC(=O)N[CH]C(F)(F)F + [H] | 395 |